Conformers (computed, gas phase, atoms numbered as in the SMILES, hydrogens last, ±0.1 kcal/mol)

O/N=C(/COc1ccccc1)C1CC1:

conformer  shape                                                                                          ΔE (kcal/mol)
1          H15-O1-N2-C3 179°; N2-C3-C4-O5 -130°; C3-C4-O5-C6 75°; C4-O5-C6-C7 0°; N2-C3-C12-C13 123°      0.00
2          H15-O1-N2-C3 178°; N2-C3-C4-O5 120°; C3-C4-O5-C6 -75°; C4-O5-C6-C7 178°; N2-C3-C12-C13 -162°   1.03
3          H15-O1-N2-C3 -179°; N2-C3-C4-O5 -108°; C3-C4-O5-C6 -178°; C4-O5-C6-C7 -2°; N2-C3-C12-C13 164°  1.29
4          H15-O1-N2-C3 179°; N2-C3-C4-O5 133°; C3-C4-O5-C6 -73°; C4-O5-C6-C7 -2°; N2-C3-C12-C13 -37°     1.60
5          H15-O1-N2-C3 179°; N2-C3-C4-O5 135°; C3-C4-O5-C6 -69°; C4-O5-C6-C7 175°; N2-C3-C12-C13 34°     1.62

O/N=C(\COc1ccccc1)C1CC1:

conformer  shape                                                                                       ΔE (kcal/mol)
1          H15-O1-N2-C3 179°; N2-C3-C4-O5 -141°; C3-C4-O5-C6 69°; C4-O5-C6-C7 7°; N2-C3-C12-C13 71°    0.00
2          H15-O1-N2-C3 -179°; N2-C3-C4-O5 149°; C3-C4-O5-C6 -70°; C4-O5-C6-C7 -5°; N2-C3-C12-C13 1°   0.02
3          H15-O1-N2-C3 178°; N2-C3-C4-O5 -165°; C3-C4-O5-C6 75°; C4-O5-C6-C7 179°; N2-C3-C12-C13 -5°  0.46
4          H15-O1-N2-C3 -179°; N2-C3-C4-O5 176°; C3-C4-O5-C6 180°; C4-O5-C6-C7 1°; N2-C3-C12-C13 75°   0.93